# Computed bonds broken and formed (gas phase, 298.15 K, bond dissociation enthalpies in kJ/mol, machine-learned potential, ±2 kJ/mol)

CC(=O)C1COC(F)C1 + hydrogen fluoride (F) -> CC(=O)F + FC1CCCO1
Broken: C-C in CC(=O)C1COC(F)C1 338, F-H in hydrogen fluoride (F) 570
Formed: C-F in CC(=O)F 509, C-H in FC1CCCO1 413
ΔH = 908 - 922 = -14 kJ/mol

C#CCC(=O)N(C)CC=C + hydrogen chloride (Cl) -> chloroacetylene (C#CCl) + C=CCN(C)C(C)=O
Broken: C-C in C#CCC(=O)N(C)CC=C 505, Cl-H in hydrogen chloride (Cl) 431
Formed: C-Cl in chloroacetylene (C#CCl) 459, C-H in C=CCN(C)C(C)=O 414
ΔH = 936 - 873 = 63 kJ/mol

CN=CO + hydrogen chloride (Cl) -> chloromethane (CCl) + N=CO
Broken: C-N in CN=CO 343, Cl-H in hydrogen chloride (Cl) 431
Formed: C-Cl in chloromethane (CCl) 350, N-H in N=CO 417
ΔH = 774 - 767 = 7 kJ/mol

COCC=CC(=O)COC + hydrogen chloride (Cl) -> COCC=CC(=O)CCl + methanol (CO)
Broken: C-O in COCC=CC(=O)COC 323, Cl-H in hydrogen chloride (Cl) 431
Formed: C-Cl in COCC=CC(=O)CCl 316, O-H in methanol (CO) 438
ΔH = 754 - 754 = 0 kJ/mol

benzylcyclobutane (c1ccc(CC2CCC2)cc1) + hydrogen chloride (Cl) -> chlorobenzene (Clc1ccccc1) + methylcyclobutane (CC1CCC1)
Broken: C-C in benzylcyclobutane (c1ccc(CC2CCC2)cc1) 427, Cl-H in hydrogen chloride (Cl) 431
Formed: C-Cl in chlorobenzene (Clc1ccccc1) 405, C-H in methylcyclobutane (CC1CCC1) 420
ΔH = 858 - 825 = 33 kJ/mol